**Conformers, computed (isolated molecules, atoms numbered as in the SMILES, hydrogens last, from a machine-learned potential, ±0.1 kcal/mol)**

C1C[C@@H]2SC[C@@H]3COC[C@@H]3[C@H]2CN1

conformer: shape, relative energy (kcal/mol)
1: S4 on C3 equatorial; C10 on C11 equatorial; C2 on C3 equatorial; C7 on C6 axial; C9 on C10 equatorial; C12 on C11 equatorial, 0.00
2: differs in other angles, 2.60

C1C[C@@H]2SC[C@H]3COC[C@@H]3[C@@H]2CN1

1: S4 on C3 axial; C10 on C11 equatorial; C2 on C3 equatorial; C7 on C6 equatorial; C9 on C10 equatorial; C12 on C11 axial, 0.00
2: differs in other angles, 6.56
3: differs in other angles, 7.70

C1C[C@@H]2SCC[C@@H]2[C@@H](SC[C@@]23CCCS[C@@H]2CCOOC3)C1

1: C7-C8-S9-C10 -173°; C8-S9-C10-C11 176°; S9-C10-C11-C12 55°; S4 on C3 equatorial; C6 on C7 axial; S9 on C8 axial; C10 on C11 axial; C21 on C11 equatorial; C17 on C16 axial, 0.00
2: C7-C8-S9-C10 -162°; C8-S9-C10-C11 167°; S9-C10-C11-C12 -71°, 2.17
3: C7-C8-S9-C10 74°; C8-S9-C10-C11 -174°; S9-C10-C11-C12 -71°, 2.51
4: C7-C8-S9-C10 54°; C8-S9-C10-C11 160°; S9-C10-C11-C12 172°, 3.26
5: C7-C8-S9-C10 176°; C8-S9-C10-C11 79°; S9-C10-C11-C12 -81°, 3.83

C1C[C@@H]2SCC[C@@H]2[C@@H](SC[C@@]23CCCS[C@H]2CCOOC3)C1

1: C7-C8-S9-C10 -169°; C8-S9-C10-C11 160°; S9-C10-C11-C12 47°, 0.00
2: C7-C8-S9-C10 -101°; C8-S9-C10-C11 -100°; S9-C10-C11-C12 47°, 0.17
3: C7-C8-S9-C10 -161°; C8-S9-C10-C11 175°; S9-C10-C11-C12 -67°, 0.93
4: C7-C8-S9-C10 -171°; C8-S9-C10-C11 159°; S9-C10-C11-C12 -66°, 1.07
5: C7-C8-S9-C10 -171°; C8-S9-C10-C11 71°; S9-C10-C11-C12 39°, 1.88